Effects of one substituent, computed (gas phase, 298.15 K, ±0.02 eV):

Bond dissociation enthalpy

| substituent | molecule | product | bond dissociation enthalpy (eV) |
| --- | --- | --- | --- |
| vinyl | C=CCC(C)(C)C=C | C=C[CH]C(C)(C)C=C + [H] | 3.815 |
| ethynyl | C#CCC(C)(C)C=C | C#C[CH]C(C)(C)C=C + [H] | 3.896 |
| phenyl | C=CC(C)(C)Cc1ccccc1 | C=CC(C)(C)[CH]c1ccccc1 + [H] | 3.931 |
| formyl | C=CC(C)(C)CC=O | C=CC(C)(C)[CH]C=O + [H] | 3.973 |
| amino | C=CC(C)(C)CN | C=CC(C)(C)[CH]N + [H] | 4.003 |
| dimethylamino | C=CC(C)(C)CN(C)C | C=CC(C)(C)[CH]N(C)C + [H] | 4.007 |
| acetyl | C=CC(C)(C)CC(C)=O | C=CC(C)(C)[CH]C(C)=O + [H] | 4.013 |
| methylthio | C=CC(C)(C)CSC | C=CC(C)(C)[CH]SC + [H] | 4.026 |
| mercapto | C=CC(C)(C)CS | C=CC(C)(C)[CH]S + [H] | 4.070 |
| acetamido | C=CC(C)(C)CNC(C)=O | C=CC(C)(C)[CH]NC(C)=O + [H] | 4.071 |
| cyano | C=CC(C)(C)CC#N | C=CC(C)(C)[CH]C#N + [H] | 4.074 |
| carboxy | C=CC(C)(C)CC(=O)O | C=CC(C)(C)[CH]C(=O)O + [H] | 4.103 |
| methoxycarbonyl | C=CC(C)(C)CC(=O)OC | C=CC(C)(C)[CH]C(=O)OC + [H] | 4.121 |
| hydroxy | C=CC(C)(C)CO | C=CC(C)(C)[CH]O + [H] | 4.143 |
| methoxy | C=CC(C)(C)COC | C=CC(C)(C)[CH]OC + [H] | 4.144 |
| carbamoyl | C=CC(C)(C)CC(N)=O | C=CC(C)(C)[CH]C(N)=O + [H] | 4.154 |
| cyclopropyl | C=CC(C)(C)CC1CC1 | C=CC(C)(C)[CH]C1CC1 + [H] | 4.223 |
| isopropyl | C=CC(C)(C)CC(C)C | C=CC(C)(C)[CH]C(C)C + [H] | 4.234 |
| tert-butyl | C=CC(C)(C)CC(C)(C)C | C=CC(C)(C)[CH]C(C)(C)C + [H] | 4.248 |
| nitro | C=CC(C)(C)C[N+](=O)[O-] | C=CC(C)(C)[CH][N+](=O)[O-] + [H] | 4.263 |
| chloro | C=CC(C)(C)CCl | C=CC(C)(C)[CH]Cl + [H] | 4.263 |
| acetoxy | C=CC(C)(C)COC(C)=O | C=CC(C)(C)[CH]OC(C)=O + [H] | 4.287 |
| methyl | C=CC(C)(C)CC | C=CC(C)(C)[CH]C + [H] | 4.299 |
| aminomethyl | C=CC(C)(C)CCN | C=CC(C)(C)[CH]CN + [H] | 4.304 |
| ethyl | C=CC(C)(C)CCC | C=CC(C)(C)[CH]CC + [H] | 4.305 |
| hydroxymethyl | C=CC(C)(C)CCO | C=CC(C)(C)[CH]CO + [H] | 4.312 |
| benzyl | C=CC(C)(C)CCc1ccccc1 | C=CC(C)(C)[CH]Cc1ccccc1 + [H] | 4.313 |
| bromo | C=CC(C)(C)CBr | C=CC(C)(C)[CH]Br + [H] | 4.315 |
| methylsulfonyl | C=CC(C)(C)CS(C)(=O)=O | C=CC(C)(C)[CH]S(C)(=O)=O + [H] | 4.324 |
| fluoro | C=CC(C)(C)CF | C=CC(C)(C)[CH]F + [H] | 4.351 |
| trifluoromethyl | C=CC(C)(C)CC(F)(F)F | C=CC(C)(C)[CH]C(F)(F)F + [H] | 4.410 |
| H | C=CC(C)(C)C | [CH2]C(C)(C)C=C + [H] | 4.438 |

| substituent | molecule | product | bond dissociation enthalpy (eV) |
| --- | --- | --- | --- |
| H | S=CCC1CCC1 | S=C[CH]C1CCC1 + [H] | 3.378 |
| carboxymethyl | O=C(O)CC(=S)CC1CCC1 | O=C(O)CC(=S)[CH]C1CCC1 + [H] | 3.474 |
| chloro | S=C(Cl)CC1CCC1 | S=C(Cl)[CH]C1CCC1 + [H] | 3.573 |
| aminomethyl | NCC(=S)CC1CCC1 | NCC(=S)[CH]C1CCC1 + [H] | 3.575 |
| hydroxymethyl | OCC(=S)CC1CCC1 | OCC(=S)[CH]C1CCC1 + [H] | 3.651 |
| methoxy | COC(=S)CC1CCC1 | COC(=S)[CH]C1CCC1 + [H] | 3.789 |

Hydrogenation of the C=O bond with [H][H]

| substituent | molecule | product | reaction enthalpy (eV) |
| --- | --- | --- | --- |
| fluoro | [N-]=[N+]=NCC(=O)CF | [N-]=[N+]=NCC(O)CF | -0.849 |
| mercapto | [N-]=[N+]=NCC(=O)CS | [N-]=[N+]=NCC(O)CS | -0.797 |
| phenyl | [N-]=[N+]=NCC(=O)Cc1ccccc1 | [N-]=[N+]=NCC(O)Cc1ccccc1 | -0.765 |
| cyclopropyl | [N-]=[N+]=NCC(=O)CC1CC1 | [N-]=[N+]=NCC(O)CC1CC1 | -0.739 |
| H | CC(=O)CN=[N+]=[N-] | CC(O)CN=[N+]=[N-] | -0.738 |
| ethyl | CCCC(=O)CN=[N+]=[N-] | CCCC(O)CN=[N+]=[N-] | -0.722 |
| benzyl | [N-]=[N+]=NCC(=O)CCc1ccccc1 | [N-]=[N+]=NCC(O)CCc1ccccc1 | -0.702 |